# Conformers (calculated, gas phase, atoms numbered as in the SMILES, hydrogens last, machine-learned potential, ±0.1 kcal/mol)

## NC(=O)[C@]1(/C=N/O)CSC[C@@H]2CCCS[C@H]2N[C@H]1B(O)O

conformer: shape, relative energy (kcal/mol)
1: H22-N1-C2-O3 1°; N1-C2-C4-C5 44°; C2-C4-C5-N6 -88°; C5-N6-O7-H25 174°; N17-C18-B19-O20 -177°; hydrogen bond O20-H···O3 1.97 Å; hydrogen bond O21-H···N17 2.10 Å, 0.00
2: H22-N1-C2-O3 -174°; N1-C2-C4-C5 121°; C2-C4-C5-N6 -146°; C5-N6-O7-H25 180°; N17-C18-B19-O20 165°; hydrogen bond O20-H···O3 1.71 Å; hydrogen bond O21-H···N17 2.12 Å, 2.85
3: H22-N1-C2-O3 -3°; N1-C2-C4-C5 42°; C2-C4-C5-N6 -96°; C5-N6-O7-H25 175°; N17-C18-B19-O20 75°; C10 on C11 equatorial; N17 on C16 equatorial, 8.06
4: H22-N1-C2-O3 156°; N1-C2-C4-C5 62°; C2-C4-C5-N6 -52°; C5-N6-O7-H25 178°; N17-C18-B19-O20 83°; hydrogen bond N1-H···N6 2.13 Å, 8.62

## O[C@H](c1ccccc1)C1CCCCC1

1: H15-O1-C2-C3 -50°; O1-C2-C3-C4 -51°; O1-C2-C9-C10 179°; C2 on C9 equatorial, 0.00
2: H15-O1-C2-C3 -53°; O1-C2-C3-C4 -34°; O1-C2-C9-C10 63°; C2 on C9 equatorial, 0.52
3: H15-O1-C2-C3 -177°; O1-C2-C3-C4 162°; O1-C2-C9-C10 60°; C2 on C9 equatorial, 1.31
4: H15-O1-C2-C3 -52°; O1-C2-C3-C4 -50°; O1-C2-C9-C10 -57°; C2 on C9 axial, 1.46
5: H15-O1-C2-C3 175°; O1-C2-C3-C4 146°; O1-C2-C9-C10 61°; C2 on C9 equatorial, 1.60

## C=C[C@H]1CCC[C@H](C)O1

1: C1-C2-C3-C4 16°; C2 on C3 axial; C8 on C7 equatorial, 0.00
2: C1-C2-C3-C4 -143°; C2 on C3 axial; C8 on C7 equatorial, 0.12
3: C1-C2-C3-C4 -120°; C2 on C3 equatorial; C8 on C7 axial, 0.79
4: C1-C2-C3-C4 112°; C2 on C3 equatorial; C8 on C7 axial, 1.02
5: C1-C2-C3-C4 -128°, 3.13

## C=C[C@H]1CCC[C@@H](C)O1

1: C1-C2-C3-C4 -119°; C2 on C3 equatorial; C8 on C7 equatorial, 0.00
2: C1-C2-C3-C4 112°; C2 on C3 equatorial; C8 on C7 equatorial, 0.35
3: C1-C2-C3-C4 -114°, 5.43
4: C1-C2-C3-C4 119°, 6.12
5: C1-C2-C3-C4 19°, 6.83

## NC(=O)c1cccnc1-c1ccc(N)cc1

1: H17-N1-C2-O3 12°; N1-C2-C4-C5 -136°; N8-C9-C10-C11 -136°; C12-C13-N14-H24 156°, 0.00
2: H17-N1-C2-O3 -165°; N1-C2-C4-C5 134°; N8-C9-C10-C11 -41°; C12-C13-N14-H24 -158°, 0.20
3: H17-N1-C2-O3 -167°; N1-C2-C4-C5 55°; N8-C9-C10-C11 35°; C12-C13-N14-H24 156°, 2.93

## N#C/C(=C/c1ccc(C#N)cc1)C1CC1

1: C3-C4-C5-C6 -38°; C2-C3-C13-C14 19°, 0.00
2: C3-C4-C5-C6 152°; C2-C3-C13-C14 129°, 1.48